## Calculated bonds broken and formed (isolated molecules, 298.15 K, bond dissociation enthalpies in kcal/mol, machine-learned potential, ±0.5 kcal/mol)

C1CC2CSCOC2C1 + ClCl -> Cl + ClC1CC2CSCOC2C1
Broken: H-C in C1CC2CSCOC2C1 96.8, Cl-Cl in ClCl 57.8
Formed: H-Cl in Cl 103.0, C-Cl in ClC1CC2CSCOC2C1 81.4
ΔH = 154.6 - 184.4 = -29.8 kcal/mol

CN(CC#N)[N+](=O)[O-] + Br -> N#CCBr + CN[N+](=O)[O-]
Broken: C-N in CN(CC#N)[N+](=O)[O-] 73.1, Br-H in Br 87.2
Formed: C-Br in N#CCBr 58.0, N-H in CN[N+](=O)[O-] 100.2
ΔH = 160.3 - 158.2 = 2.1 kcal/mol

CC(Cl)CCCl + [H][H] -> CCCCCl + Cl
Broken: C-Cl in CC(Cl)CCCl 86.1, H-H in [H][H] 104.1
Formed: C-H in CCCCCl 99.1, Cl-H in Cl 103.0
ΔH = 190.2 - 202.1 = -11.9 kcal/mol

CNCSC + ClCl -> Cl + CNC(Cl)SC
Broken: H-C in CNCSC 89.3, Cl-Cl in ClCl 57.8
Formed: H-Cl in Cl 103.0, C-Cl in CNC(Cl)SC 76.7
ΔH = 147.1 - 179.7 = -32.6 kcal/mol

C#CCOC(=O)CCl + BrBr -> O=C(CCl)OCBr + C#CBr
Broken: C-C in C#CCOC(=O)CCl 121.3, Br-Br in BrBr 46.0
Formed: C-Br in O=C(CCl)OCBr 67.6, C-Br in C#CBr 95.3
ΔH = 167.3 - 162.9 = 4.4 kcal/mol